# Heats of reaction, computed (gas phase, 298.15 K, machine-learned potential, ±0.7 kcal/mol)

reaction: reaction enthalpy (kcal/mol); ΔG (kcal/mol); log10 K
N#CN(C(=O)O)c1ccc(Cl)cc1 + CN (methylamine) = CNC(=O)N(C#N)c1ccc(Cl)cc1 + O (water): -10.0; -9.6; 7.1
N#CN(C(=O)O)c1ccc(Cl)cc1 + O[N+](=O)[O-] (nitric acid) = N#CN(C(=O)O)c1ccc(Cl)c([N+](=O)[O-])c1 + O (water): -21.5; -20.0; 14.6
N#CN(C(=O)O)c1ccc(Cl)cc1 + CO (methanol) = COC(=O)N(C#N)c1ccc(Cl)cc1 + O (water): -5.6; -4.5; 3.3
N#CN(C(=O)O)c1ccc(Cl)cc1 + ClCl (chlorine) = N#CN(C(=O)O)c1ccc(Cl)cc1Cl + Cl (hydrogen chloride): -26.4; -25.8; 18.9
N#CN([SiH3])C(=O)O + O (water) = NC(=O)N([SiH3])C(=O)O: -34.9; -22.6; 16.6
N#CN([SiH3])C(=O)O + CO (methanol) = COC(=O)N([SiH3])C#N + O (water): -5.7; -4.6; 3.4
N#CN([SiH3])C(=O)O + CN (methylamine) = CNC(=O)N([SiH3])C#N + O (water): -11.2; -10.8; 7.9
N#CN([SiH3])C(=O)O + O (water) = N#CN[SiH3] + O=C(O)O: 0.1; -1.6; 1.1